## Heats of reaction (computed, gas phase, 298.15 K, machine-learned potential, ±3 kJ/mol)

reaction	heat of reaction (kJ/mol)	Gibbs energy of reaction (kJ/mol)
OB(O)CC1CCSC1 + C (methane) ⇌ CB(O)O + CC1CCSC1	3.0	-8.2
OB(O)CC1CCSC1 + ClCl (chlorine) ⇌ OB(O)CC1CCSC1Cl + Cl (hydrogen chloride)	-116.2	-113.3
OB(O)CC1CCSC1 + ClCl (chlorine) ⇌ OB(O)CC1CSCC1Cl + Cl (hydrogen chloride)	-129.1	-125.7
OB(O)CC1CCSC1 + OO (hydrogen peroxide) ⇌ O=S1CCC(CB(O)O)C1 + O (water)	-216.3	-210.5
OB(O)CCOc1nsnc1Nc1nnn[nH]1 + ClCl (chlorine) ⇌ OB(O)CC(Cl)Oc1nsnc1Nc1nnn[nH]1 + Cl (hydrogen chloride)	-121.2	-115.6
OB(O)CCOc1nsnc1Nc1nnn[nH]1 + C (methane) ⇌ CCB(O)O + COc1nsnc1Nc1nnn[nH]1	23.7	12.4
OB(O)CCOc1nsnc1Nc1nnn[nH]1 + C (methane) ⇌ CB(O)O + CCOc1nsnc1Nc1nnn[nH]1	-1.1	-14.1
OB(O)CCOc1nsnc1Nc1nnn[nH]1 + ClCl (chlorine) ⇌ OB(O)C(Cl)COc1nsnc1Nc1nnn[nH]1 + Cl (hydrogen chloride)	-104.6	-99.7
OB(O)CNCc1ncon1 + ClCl (chlorine) ⇌ OB(O)CNCc1noc(Cl)n1 + Cl (hydrogen chloride)	-97.3	-95.1
OB(O)CNCc1ncon1 + O[N+](=O)[O-] (nitric acid) ⇌ O=[N+]([O-])c1nc(CNCB(O)O)no1 + O (water)	-57.5	-53.0
OB(O)CNCc1ncon1 + ClCl (chlorine) ⇌ OB(O)C(Cl)NCc1ncon1 + Cl (hydrogen chloride)	-135.6	-133.9
OB(O)CNCc1ncon1 + ClCl (chlorine) ⇌ OB(O)CNC(Cl)c1ncon1 + Cl (hydrogen chloride)	-124.1	-122.9
OB(O)COC1CCCSC1 + ClCl (chlorine) ⇌ OB(O)COC1CCCSC1Cl + Cl (hydrogen chloride)	-106.4	-103.0
OB(O)COC1CCCSC1 + ClCl (chlorine) ⇌ OB(O)COC1CSCCC1Cl + Cl (hydrogen chloride)	-115.3	-112.4
OB(O)COC1CCCSC1 + OO (hydrogen peroxide) ⇌ O=S1CCCC(OCB(O)O)C1 + O (water)	-205.8	-200.0
OB(O)Cc1ccsc1 + C (methane) ⇌ CB(O)O + Cc1ccsc1	11.1	-1.2
OB(O)Cc1ccsc1 + ClCl (chlorine) ⇌ OB(O)Cc1csc(Cl)c1 + Cl (hydrogen chloride)	-105.7	-103.6
OB(O)Cc1ccsc1 + O[N+](=O)[O-] (nitric acid) ⇌ O=[N+]([O-])c1sccc1CB(O)O + O (water)	-120.0	-110.5
OB(O)Cc1ccsc1 + ClCl (chlorine) ⇌ OB(O)C(Cl)c1ccsc1 + Cl (hydrogen chloride)	-114.1	-110.3
OB(O)Cc1ccsc1 + ClCl (chlorine) ⇌ OB(O)Cc1ccsc1Cl + Cl (hydrogen chloride)	-110.1	-107.4
OB(O)Cc1ccsc1 + O[N+](=O)[O-] (nitric acid) ⇌ O=[N+]([O-])c1cc(CB(O)O)cs1 + O (water)	-103.3	-97.2
OB(O)Cc1cnsc1 + C (methane) ⇌ CB(O)O + Cc1cnsc1	1.1	-11.9
OB(O)Cc1cnsc1 + ClCl (chlorine) ⇌ OB(O)Cc1csnc1Cl + Cl (hydrogen chloride)	-133.5	-129.2
OB(O)Cc1cnsc1 + O[N+](=O)[O-] (nitric acid) ⇌ O=[N+]([O-])c1sncc1CB(O)O + O (water)	-104.2	-96.1
OB(O)Cc1cnsc1 + O[N+](=O)[O-] (nitric acid) ⇌ O=[N+]([O-])c1nscc1CB(O)O + O (water)	-123.7	-114.3
OB(O)Cc1cnsc1 + ClCl (chlorine) ⇌ OB(O)C(Cl)c1cnsc1 + Cl (hydrogen chloride)	-121.1	-118.0
OB(O)Cc1cnsc1 + ClCl (chlorine) ⇌ OB(O)Cc1cnsc1Cl + Cl (hydrogen chloride)	-118.1	-115.1